Calculated geometry and vibrations (gas phase, Å, at the energy minimum)

**O=C[C@H](/C=C\S)OC(F)(F)F, C5H5F3O2S**

16
O=C[C@H](/C=C\S)OC(F)(F)F C5H5F3O2S
O -0.9550 -1.7423 1.2276
C -0.9700 -0.5603 0.9919
C -0.0531 0.0671 -0.0452
C 1.2145 0.5145 0.6120
C 2.2387 -0.2918 0.9102
S 2.3721 -2.0163 0.6716
O -0.6610 1.2481 -0.5899
C -1.5577 1.0278 -1.5654
F -2.5349 0.1986 -1.1752
F -1.0053 0.4833 -2.6503
F -2.0946 2.1825 -1.9008
H -1.6132 0.1441 1.5436
H 0.1500 -0.6635 -0.8317
H 1.2754 1.5672 0.8506
H 3.1314 0.1352 1.3460
H 1.0626 -2.2942 0.6050

Harmonic vibrations (cm^-1): 34, 47, 88, 116, 134, 197, 213, 294, 329, 348, 398, 448, 490, 527, 562, 634, 675, 688, 704, 750, 899, 952, 964, 1010, 1079, 1108, 1112, 1200, 1233, 1274, 1277, 1318, 1353, 1383, 1410, 1653, 1775, 2675, 2975, 3063, 3185, 3203
Zero-point energy: 62.6 kcal/mol
Entropy at 298.15 K (vibrations below 60 cm^-1 counted as 60): 440.9 J/(mol K)
Rotational constants (GHz): 1.847, 0.499, 0.461

**O=C[C@H](/C=C/S)c1ccccc1, C10H10OS**

22
O=C[C@H](/C=C/S)c1ccccc1 C10H10OS
O -2.6664 0.5998 1.9727
C -1.4801 0.3883 1.9793
C -0.4975 0.9234 0.9508
C -1.1955 1.7200 -0.1164
C -0.9044 1.6427 -1.4152
S -1.6534 2.5482 -2.7131
C 0.3567 -0.2108 0.4382
C 1.7464 -0.1362 0.4730
C 2.5241 -1.1815 -0.0168
C 1.9150 -2.3146 -0.5417
C 0.5261 -2.3994 -0.5763
C -0.2478 -1.3532 -0.0904
H -1.0169 -0.2283 2.7706
H 0.1570 1.5926 1.5265
H -1.9761 2.3863 0.2300
H -0.1401 0.9667 -1.7780
H -2.5073 3.2405 -1.9507
H 2.2223 0.7467 0.8799
H 3.6021 -1.1095 0.0129
H 2.5173 -3.1276 -0.9212
H 0.0469 -3.2789 -0.9822
H -1.3283 -1.4149 -0.1318

Harmonic vibrations (cm^-1): 35, 59, 68, 78, 136, 170, 239, 258, 271, 294, 348, 411, 440, 548, 602, 625, 685, 713, 761, 775, 804, 824, 863, 918, 935, 964, 981, 990, 1009, 1018, 1029, 1051, 1084, 1104, 1174, 1202, 1209, 1256, 1297, 1305, 1326, 1342, 1367, 1416, 1488, 1533, 1633, 1652, 1672, 1777, 2704, 2931, 2983, 3167, 3172, 3174, 3177, 3189, 3199, 3210
Zero-point energy: 106.7 kcal/mol
Entropy at 298.15 K (vibrations below 60 cm^-1 counted as 60): 457.5 J/(mol K)
Rotational constants (GHz): 1.010, 0.539, 0.412

**O=C[C@H](/C=C\S)c1ccccc1, C10H10OS**

22
O=C[C@H](/C=C\S)c1ccccc1 C10H10OS
O -2.0874 1.4080 -1.9007
C -1.4469 1.2264 -0.8934
C -0.8849 -0.1254 -0.4866
C -1.7652 -0.6799 0.6056
C -2.9794 -1.2095 0.4086
S -3.8728 -1.3792 -1.0829
C 0.5566 0.0208 -0.0688
C 1.5721 -0.5040 -0.8663
C 2.9065 -0.3511 -0.5067
C 3.2415 0.3388 0.6528
C 2.2359 0.8736 1.4504
C 0.9021 0.7147 1.0924
H -1.2560 2.0512 -0.1849
H -0.9506 -0.7687 -1.3673
H -1.3812 -0.6589 1.6169
H -3.5184 -1.6235 1.2504
H -3.1640 -0.5226 -1.8304
H 1.3145 -1.0398 -1.7704
H 3.6821 -0.7710 -1.1310
H 4.2781 0.4575 0.9339
H 2.4890 1.4128 2.3523
H 0.1285 1.1300 1.7259

Harmonic vibrations (cm^-1): 40, 61, 85, 107, 155, 184, 224, 290, 330, 391, 411, 412, 487, 530, 567, 627, 647, 698, 714, 742, 771, 860, 861, 929, 952, 970, 990, 1008, 1017, 1027, 1050, 1062, 1086, 1108, 1174, 1202, 1215, 1241, 1257, 1293, 1341, 1366, 1388, 1413, 1489, 1533, 1632, 1637, 1653, 1760, 2682, 2946, 3052, 3168, 3172, 3178, 3189, 3192, 3199, 3210
Zero-point energy: 107.2 kcal/mol
Entropy at 298.15 K (vibrations below 60 cm^-1 counted as 60): 445.7 J/(mol K)
Rotational constants (GHz): 1.886, 0.402, 0.388

**O=C[C@H](/C=C\S)c1ccncc1, C9H9NOS**

21
O=C[C@H](/C=C\S)c1ccncc1 C9H9NOS
O 1.4793 1.6519 2.0472
C 1.1720 0.6600 1.4328
C -0.1109 0.5408 0.6241
C -1.0853 -0.2800 1.4321
C -1.7625 0.1760 2.4940
S -1.7027 1.7535 3.2392
C 0.1854 -0.0637 -0.7219
C 0.0814 0.6914 -1.8849
C 0.3922 0.1031 -3.1053
N 0.8016 -1.1602 -3.2385
C 0.9060 -1.8774 -2.1174
C 0.6117 -1.3840 -0.8525
H 1.8057 -0.2433 1.4542
H -0.5000 1.5538 0.4994
H -1.2585 -1.3018 1.1211
H -2.4761 -0.4738 2.9829
H -0.5612 2.1856 2.6868
H -0.2418 1.7225 -1.8463
H 0.3089 0.6746 -4.0205
H 1.2417 -2.8994 -2.2365
H 0.7131 -2.0294 0.0099

Harmonic vibrations (cm^-1): 39, 61, 86, 109, 154, 183, 223, 289, 330, 384, 389, 411, 488, 550, 569, 644, 677, 698, 744, 762, 828, 872, 885, 951, 970, 981, 1006, 1008, 1028, 1061, 1083, 1093, 1111, 1213, 1242, 1244, 1257, 1263, 1316, 1371, 1390, 1413, 1448, 1531, 1610, 1636, 1646, 1763, 2684, 2949, 3055, 3172, 3174, 3175, 3189, 3193, 3196
Zero-point energy: 99.8 kcal/mol
Entropy at 298.15 K (vibrations below 60 cm^-1 counted as 60): 444.4 J/(mol K)
Rotational constants (GHz): 1.926, 0.400, 0.386

**O=C[C@H](/C=C\[N+](=O)[O-])CCO, C6H9NO4**

20
O=C[C@H](/C=C\[N+](=O)[O-])CCO C6H9NO4
O -2.1324 1.8905 -0.3921
C -1.2919 1.6243 0.4297
C -0.0246 0.8507 0.1239
C -0.1527 0.1772 -1.2060
C 0.7884 -0.1813 -2.0771
N 2.2105 0.0543 -1.9029
O 2.6218 0.5023 -0.8384
O 2.9177 -0.2204 -2.8630
C 0.3485 -0.1136 1.2618
C -0.5787 -1.3023 1.3703
O -1.8925 -0.7923 1.5599
H -1.3768 1.9820 1.4689
H 0.7718 1.5985 0.0832
H -1.1670 -0.0435 -1.5170
H 0.5872 -0.6538 -3.0233
H 1.3685 -0.4603 1.1060
H 0.3281 0.4401 2.2028
H -0.5278 -1.9078 0.4610
H -0.2784 -1.9285 2.2134
H -2.5198 -1.5161 1.5387

Harmonic vibrations (cm^-1): 29, 46, 78, 112, 152, 175, 203, 212, 259, 317, 345, 395, 437, 559, 578, 669, 709, 778, 826, 835, 853, 922, 944, 988, 1009, 1031, 1095, 1117, 1140, 1202, 1233, 1251, 1281, 1302, 1334, 1380, 1388, 1405, 1423, 1457, 1486, 1533, 1584, 1703, 1781, 2961, 3017, 3047, 3053, 3065, 3119, 3174, 3255, 3860
Zero-point energy: 97.4 kcal/mol
Entropy at 298.15 K (vibrations below 60 cm^-1 counted as 60): 445.0 J/(mol K)
Rotational constants (GHz): 1.855, 0.647, 0.565

**O=C[C@H](/C=C\[N+](=O)[O-])CCl, C5H6ClNO3**

16
O=C[C@H](/C=C\[N+](=O)[O-])CCl C5H6ClNO3
O 0.9390 -2.5828 -0.8502
C 0.1131 -1.7912 -1.2238
C -0.1141 -0.4312 -0.5946
C 0.6723 -0.2942 0.6713
C 1.1365 0.8073 1.2560
N 0.9699 2.1507 0.7292
O 0.1935 2.3386 -0.2023
O 1.6344 3.0224 1.2691
C -1.6075 -0.1981 -0.3965
Cl -2.2923 -1.3858 0.7487
H -0.5400 -2.0130 -2.0864
H 0.2047 0.3149 -1.3278
H 0.9076 -1.2219 1.1762
H 1.7160 0.8123 2.1632
H -2.1419 -0.3198 -1.3352
H -1.7911 0.7918 0.0031

Harmonic vibrations (cm^-1): 31, 72, 74, 104, 160, 180, 216, 275, 362, 408, 530, 573, 669, 711, 725, 777, 833, 849, 893, 949, 983, 1015, 1069, 1122, 1198, 1244, 1258, 1319, 1325, 1387, 1404, 1423, 1492, 1585, 1707, 1789, 2939, 3052, 3098, 3178, 3191, 3257
Zero-point energy: 70.7 kcal/mol
Entropy at 298.15 K (vibrations below 60 cm^-1 counted as 60): 425.2 J/(mol K)
Rotational constants (GHz): 1.714, 0.676, 0.570